Calculated bond strengths (isolated molecules, 298.15 K, ±0.4 kcal/mol)

**Fc1cnc[nH]1**

bond	radicals formed	bond dissociation enthalpy (kcal/mol)
N-H	FC1=CN=C[N]1 + [H] (hydrogen atom)	87.4
C-H	Fc1cn[c][nH]1 + [H] (hydrogen atom)	116.4
C-H	Fc1[c]nc[nH]1 + [H] (hydrogen atom)	119.0
C-F	[F] (fluorine atom) + [c]1cnc[nH]1	127.6

**N#CCc1cnc[nH]1**

bond	radicals formed	bond dissociation enthalpy (kcal/mol)
C-H	N#C[CH]c1cnc[nH]1 + [H] (hydrogen atom)	78.9
N-H	N#CCC1=CN=C[N]1 + [H] (hydrogen atom)	96.1
C-C	[CH2]C#N + [c]1cnc[nH]1	102.6
C-C	[C]#N + [CH2]c1cnc[nH]1	105.1
C-H	N#CCc1cn[c][nH]1 + [H] (hydrogen atom)	117.1
C-H	N#CCc1[c]nc[nH]1 + [H] (hydrogen atom)	117.6